Computed tautomers (isolated molecules, 298.15 K, from a machine-learned potential, ±3 kJ/mol)

tautomer A                        tautomer B                     ΔH (A to B) (kJ/mol)  ΔG (A to B) (kJ/mol)
CC(O)=Nc1ccc2cc(CO)oc2c1          CC(=O)Nc1ccc2cc(CO)oc2c1       -45.2                 -47.3
C=C(O)Nc1ccc2cc(CO)oc2c1          CC(=O)Nc1ccc2cc(CO)oc2c1       -102.3                -104.7
CC(O)=Nc1ccc2c(c1)OC(=N)C2        CC(=O)Nc1ccc2cc(N)oc2c1        -44.4                 -47.6
CC(O)=Nc1ccc2cc(N)oc2c1           CC(=O)Nc1ccc2cc(N)oc2c1        -44.4                 -46.8
C=C(O)Nc1ccc2c(c1)OC(=N)C2        CC(=O)Nc1ccc2cc(N)oc2c1        -101.6                -104.6
CC(=O)Nc1ccc2c(c1)OC(=N)C2        CC(=O)Nc1ccc2cc(N)oc2c1        -0.9                  -1.1
C=C(O)Nc1ccc2c(c1)OC(=NC(C)=O)C2  CC(=O)Nc1ccc2cc(NC(C)=O)oc2c1  -131.6                -135.9
C=C(O)Nc1ccc2cc(NC(C)=O)oc2c1     CC(=O)Nc1ccc2cc(NC(C)=O)oc2c1  -104.3                -106.8
C=C(O)N=C1Cc2ccc(N=C(C)O)cc2O1    CC(=O)Nc1ccc2cc(NC(C)=O)oc2c1  -148.3                -153.8
CC(=O)N=C1Cc2ccc(NC(C)=O)cc2O1    CC(=O)Nc1ccc2cc(NC(C)=O)oc2c1  -31.0                 -33.0